# Conformers, computed (gas phase, atoms numbered as in the SMILES, hydrogens last, ±0.004 eV)

## C=C[C@@]1(CCO)CN[C@H]2[C@@H](C1)[C@@H](NO)CC[C@@H]2S

conformer: shape | energy above the lowest (eV)
1: C1-C2-C3-C4 107°; C2-C3-C4-C5 -67°; C3-C4-C5-O6 -79°; C4-C5-O6-H26 -179°; C10-C12-N13-O14 -48°; C2 on C3 axial; C4 on C3 equatorial; C17 on C9 axial; C12 on C10 equatorial; N8 on C9 equatorial; C11 on C10 axial; N13 on C12 equatorial; S18 on C17 equatorial | 0.000
2: C1-C2-C3-C4 112°; C2-C3-C4-C5 -64°; C3-C4-C5-O6 -76°; C4-C5-O6-H26 -178°; C10-C12-N13-O14 -175°; C2 on C3 axial; C4 on C3 equatorial; C17 on C9 axial; C12 on C10 equatorial; N8 on C9 equatorial; C11 on C10 axial; N13 on C12 equatorial; S18 on C17 equatorial | 0.016
3: C1-C2-C3-C4 108°; C2-C3-C4-C5 -61°; C3-C4-C5-O6 78°; C4-C5-O6-H26 -61°; C10-C12-N13-O14 -174°; C2 on C3 axial; C4 on C3 equatorial; C17 on C9 axial; C12 on C10 equatorial; N8 on C9 equatorial; C11 on C10 axial; N13 on C12 equatorial; S18 on C17 equatorial | 0.054
4: C1-C2-C3-C4 108°; C2-C3-C4-C5 -67°; C3-C4-C5-O6 179°; C4-C5-O6-H26 -65°; C10-C12-N13-O14 -48°; C2 on C3 axial; C4 on C3 equatorial; C17 on C9 axial; C12 on C10 equatorial; N8 on C9 equatorial; C11 on C10 axial; N13 on C12 equatorial; S18 on C17 equatorial | 0.059
5: C1-C2-C3-C4 105°; C2-C3-C4-C5 -67°; C3-C4-C5-O6 -180°; C4-C5-O6-H26 -64°; C10-C12-N13-O14 -174°; C2 on C3 axial; C4 on C3 equatorial; C17 on C9 axial; C12 on C10 equatorial; N8 on C9 equatorial; C11 on C10 axial; N13 on C12 equatorial; S18 on C17 equatorial | 0.063

## C#CCC(=C=O)COC(C)=O

1: C2-C3-C4-C5 -121°; C3-C4-C7-O8 76°; C4-C7-O8-C9 79°; C7-O8-C9-C10 -178° | 0.000
2: C2-C3-C4-C5 -120°; C3-C4-C7-O8 77°; C4-C7-O8-C9 79°; C7-O8-C9-C10 -177° | 0.001
3: C2-C3-C4-C5 118°; C3-C4-C7-O8 -97°; C4-C7-O8-C9 78°; C7-O8-C9-C10 180° | 0.047
4: C2-C3-C4-C5 -121°; C3-C4-C7-O8 67°; C4-C7-O8-C9 -179°; C7-O8-C9-C10 179° | 0.047

19
C#CCC(=C=O)COC(C)=O conformer 1, 0.000 eV
C -1.448 -1.630 -3.296
C -1.527 -0.861 -2.371
C -1.591 0.060 -1.234
C -1.014 -0.554 0.024
C -1.763 -0.669 1.102
O -2.447 -0.776 2.032
C 0.422 -0.954 0.072
O 1.297 0.187 0.225
C 1.370 0.665 1.483
C 2.250 1.876 1.551
O 0.790 0.167 2.415
H -1.390 -2.305 -4.112
H -2.626 0.358 -1.069
H -1.037 0.967 -1.483
H 0.714 -1.388 -0.881
H 0.617 -1.659 0.875
H 1.806 2.675 0.961
H 3.224 1.651 1.124
H 2.352 2.191 2.583

19
C#CCC(=C=O)COC(C)=O conformer 2, 0.001 eV
C 2.875 0.882 2.567
C 2.025 1.209 1.779
C 0.984 1.566 0.812
C 0.925 0.587 -0.341
C 1.116 1.009 -1.575
O 1.304 1.400 -2.651
C 0.595 -0.845 -0.090
O -0.820 -1.047 0.132
C -1.560 -1.059 -0.993
C -3.019 -1.204 -0.684
O -1.089 -0.948 -2.097
H 3.629 0.607 3.262
H 0.019 1.582 1.323
H 1.162 2.576 0.445
H 0.916 -1.482 -0.909
H 1.060 -1.170 0.837
H -3.547 -1.515 -1.579
H -3.404 -0.237 -0.362
H -3.173 -1.913 0.124

19
C#CCC(=C=O)COC(C)=O conformer 3, 0.047 eV
C -0.487 0.534 -3.559
C 0.272 0.423 -2.630
C 1.162 0.272 -1.478
C 0.767 -0.923 -0.628
C 1.622 -1.914 -0.480
O 2.379 -2.786 -0.346
C -0.589 -1.048 -0.009
O -0.649 -0.611 1.370
C -0.695 0.718 1.564
C -0.755 1.045 3.025
O -0.683 1.523 0.667
H -1.149 0.643 -4.382
H 1.115 1.180 -0.878
H 2.187 0.156 -1.827
H -0.912 -2.083 0.042
H -1.300 -0.471 -0.597
H -1.566 0.495 3.497
H -0.894 2.112 3.152
H 0.175 0.733 3.499

19
C#CCC(=C=O)COC(C)=O conformer 4, 0.047 eV
C -1.050 3.373 -0.237
C -1.463 2.242 -0.278
C -1.924 0.853 -0.329
C -1.024 -0.004 -1.191
C -1.516 -0.641 -2.232
O -1.952 -1.191 -3.158
C 0.421 -0.143 -0.861
O 0.520 -0.871 0.383
C 1.783 -1.050 0.821
C 1.802 -1.794 2.122
O 2.749 -0.658 0.221
H -0.698 4.374 -0.200
H -2.947 0.823 -0.702
H -1.942 0.448 0.684
H 0.879 0.836 -0.721
H 0.973 -0.673 -1.633
H 1.243 -1.238 2.871
H 2.829 -1.926 2.443
H 1.319 -2.761 1.999

## C#CC[C@@H](CO)C[C@@H]1CO1

1: C2-C3-C4-C5 175°; C3-C4-C5-O6 -164°; C4-C5-O6-H17 -75°; C3-C4-C7-C8 172°; C4-C7-C8-C9 151°; hydrogen bond O6-H···O10 1.92 Å | 0.000
2: C2-C3-C4-C5 -64°; C3-C4-C5-O6 -161°; C4-C5-O6-H17 -81°; C3-C4-C7-C8 174°; C4-C7-C8-C9 151°; hydrogen bond O6-H···O10 1.95 Å | 0.013
3: C2-C3-C4-C5 65°; C3-C4-C5-O6 -164°; C4-C5-O6-H17 -79°; C3-C4-C7-C8 176°; C4-C7-C8-C9 151°; hydrogen bond O6-H···O10 1.95 Å | 0.025
4: C2-C3-C4-C5 175°; C3-C4-C5-O6 -59°; C4-C5-O6-H17 -174°; C3-C4-C7-C8 174°; C4-C7-C8-C9 152° | 0.052
5: C2-C3-C4-C5 -70°; C3-C4-C5-O6 77°; C4-C5-O6-H17 79°; C3-C4-C7-C8 178°; C4-C7-C8-C9 147°; hydrogen bond O6-H···O10 2.05 Å | 0.074

## CC(C)(C)c1c[nH]c(S(C)(=O)=O)n1

1: C1-C2-C5-C6 121°; N7-C8-S9-C10 123° | 0.000
2: C1-C2-C5-C6 180°; N7-C8-S9-C10 -180° | 0.153

## CN(C)[C@@H]1CCC[C@@H](CCCc2ccccc2)[C@H]2CCC[C@H]2C1

1: C1-N2-C4-C5 -178°; C7-C8-C9-C10 -173°; C8-C9-C10-C11 60°; C9-C10-C11-C12 -83°; C10-C11-C12-C13 -60° | 0.000
2: C1-N2-C4-C5 -168°; C7-C8-C9-C10 -73°; C8-C9-C10-C11 173°; C9-C10-C11-C12 -64°; C10-C11-C12-C13 105° | 0.044
3: C1-N2-C4-C5 -170°; C7-C8-C9-C10 -175°; C8-C9-C10-C11 173°; C9-C10-C11-C12 -64°; C10-C11-C12-C13 106° | 0.054
4: C1-N2-C4-C5 -35°; C7-C8-C9-C10 -64°; C8-C9-C10-C11 -178°; C9-C10-C11-C12 179°; C10-C11-C12-C13 -90° | 0.100
5: C1-N2-C4-C5 180°; C7-C8-C9-C10 -60°; C8-C9-C10-C11 -59°; C9-C10-C11-C12 -55°; C10-C11-C12-C13 117° | 0.105

## CN(C)[C@@H]1CCC[C@H](CCCc2ccccc2)[C@@H]2CCC[C@@H]2C1

1: C1-N2-C4-C5 52°; C7-C8-C9-C10 68°; C8-C9-C10-C11 -174°; C9-C10-C11-C12 -59°; C10-C11-C12-C13 104° | 0.000
2: C1-N2-C4-C5 52°; C7-C8-C9-C10 169°; C8-C9-C10-C11 -176°; C9-C10-C11-C12 62°; C10-C11-C12-C13 74° | 0.019
3: C1-N2-C4-C5 -173°; C7-C8-C9-C10 168°; C8-C9-C10-C11 -65°; C9-C10-C11-C12 80°; C10-C11-C12-C13 -132° | 0.033
4: C1-N2-C4-C5 -56°; C7-C8-C9-C10 67°; C8-C9-C10-C11 -179°; C9-C10-C11-C12 -179°; C10-C11-C12-C13 80° | 0.055
5: C1-N2-C4-C5 -69°; C7-C8-C9-C10 63°; C8-C9-C10-C11 72°; C9-C10-C11-C12 -76°; C10-C11-C12-C13 122° | 0.072